Calculated reaction enthalpies from bond strengths (isolated molecules, 298.15 K, bond dissociation enthalpies in kcal/mol, ±0.5 kcal/mol)

C=CCC(C)OO + N (ammonia) → C=CCC(C)N + OO (hydrogen peroxide): ΔH 5.4 kcal/mol
  broken: C-O in C=CCC(C)OO 71.9, N-H in N (ammonia) 107.2
  formed: C-N in C=CCC(C)N 86.8, O-H in OO (hydrogen peroxide) 86.9